Vibrations, computed (gas phase, harmonic):

**CC(=O)O[C@H](O)/C=C/B(O)O, C5H9BO5**

Harmonic vibrations (cm^-1): 33, 49, 68, 77, 113, 130, 156, 204, 261, 298, 384, 443, 487, 516, 534, 556, 563, 602, 634, 693, 704, 832, 857, 937, 968, 996, 1017, 1027, 1034, 1040, 1076, 1183, 1218, 1284, 1296, 1333, 1381, 1398, 1421, 1429, 1474, 1480, 1487, 1706, 1779, 3043, 3068, 3144, 3152, 3178, 3184, 3785, 3865, 3895
Zero-point energy: 404 kJ/mol
Entropy at 298.15 K (vibrations below 60 cm^-1 counted as 60): 463.2 J/(mol K)
Rotational constants (GHz): 2.927, 0.411, 0.377

**CC(=O)O[C@H](O)/C=C/C(C)C, C8H14O3**

Harmonic vibrations (cm^-1): 28, 47, 64, 76, 100, 132, 170, 215, 228, 250, 266, 330, 380, 396, 427, 504, 530, 558, 585, 628, 710, 841, 861, 931, 933, 961, 973, 975, 995, 1035, 1074, 1080, 1136, 1152, 1175, 1208, 1253, 1295, 1300, 1326, 1348, 1375, 1385, 1401, 1417, 1420, 1477, 1481, 1487, 1494, 1497, 1509, 1517, 1738, 1775, 3029, 3031, 3039, 3067, 3069, 3102, 3107, 3118, 3118, 3121, 3143, 3170, 3183, 3776
Zero-point energy: 559 kJ/mol
Entropy at 298.15 K (vibrations below 60 cm^-1 counted as 60): 478.0 J/(mol K)
Rotational constants (GHz): 2.446, 0.426, 0.383